Computed positions (Å) and forces (meV/Å, ±9), one bond to hydrogen stretched or pressed. Atoms in the order of the SMILES, hydrogens last

molecule          bond    relaxed length (Å)  length (Å)  force on H, away from its neighbour (meV/Å)  energy above the relaxed shape (meV)
C#CCCC#CC(N)=O    C1–H10  1.061               0.977       4298                                         167
O/C(=C/C(F)F)CBr  O1–H9   0.961               0.845       8937                                         448

## C#CCCC#CC(N)=O

16
positions, forces
C -3.064 2.868 1.233 2338 -3691 -861
C -2.442 1.860 1.004 -81 133 31
C -1.649 0.670 0.710 -5 -7 22
C -0.304 1.044 0.071 39 -4 4
C 0.499 -0.139 -0.223 -45 60 16
C 1.121 -1.148 -0.445 36 -48 -10
C 1.852 -2.384 -0.701 4 -3 -2
N 3.067 -2.195 -1.275 8 5 -4
O 1.403 -3.477 -0.424 -6 -3 2
H -3.577 3.678 1.421 -2261 3560 831
H -2.201 0.015 0.036 -6 -4 -7
H -1.473 0.108 1.626 0 5 -8
H 0.248 1.702 0.743 -3 -10 -2
H -0.478 1.604 -0.847 -7 5 -14
H 3.632 -3.001 -1.471 -6 -3 5
H 3.410 -1.276 -1.474 -3 3 -1

## O/C(=C/C(F)F)CBr

13
positions, forces
O 0.539 1.253 -1.704 -600 5355 6933
C 0.244 0.551 -0.582 -24 73 158
C 0.173 -0.784 -0.545 31 65 -79
C -0.199 -1.563 0.657 -8 -35 28
F -1.143 -2.487 0.327 14 19 1
F 0.871 -2.268 1.128 -18 22 -16
C 0.036 1.467 0.569 -1 -4 6
Br -1.756 2.232 0.527 5 -5 -3
H 0.594 0.725 -2.362 607 -5474 -7040
H 0.373 -1.370 -1.433 -2 -2 6
H -0.593 -0.969 1.479 3 -5 -1
H 0.139 0.977 1.527 -3 1 6
H 0.719 2.307 0.502 -4 -11 2